Torsional profiles (computed, gas phase, the rest relaxed at each angle, atoms numbered as in the SMILES, hydrogens last, machine-learned potential, ±0.004 eV)

C[Si](C)(C)C1=NOCC1:

C1-Si2-C5-N6 angle (degrees),relative energy (eV)
-150,0.014
-120,0.000
-90,0.015
-60,0.036
-30,0.015
0,0.000
30,0.015
60,0.036
90,0.015
120,0.000
150,0.014
180,0.036

C=C(C)c1cccc(CCl)c1:

C1-C2-C4-C5 angle (degrees),relative energy (eV)
-150,0.001
-120,0.039
-90,0.084
-60,0.039
-30,0.000
0,0.013
30,0.000
60,0.039
90,0.084
120,0.039
150,0.001
180,0.016

N#CCCC=N:

C2-C3-C4-C5 angle (degrees),relative energy (eV)
-150,0.051
-120,0.125
-90,0.058
-60,0.006
-30,0.094
0,0.186
30,0.094
60,0.006
90,0.058
120,0.125
150,0.051
180,0.000

FCCCCl:

C2-C3-C4-Cl5 angle (degrees),relative energy (eV)
-150,0.090
-120,0.153
-90,0.055
-60,0.000
-30,0.134
0,0.273
30,0.134
60,0.000
90,0.055
120,0.153
150,0.090
180,0.028

S=Cc1cccs1:

S1-C2-C3-C4 angle (degrees),relative energy (eV)
-150,0.079
-120,0.288
-90,0.451
-60,0.295
-30,0.119
0,0.054
30,0.119
60,0.295
90,0.451
120,0.288
150,0.079
180,0.000